Calculated positions (Å), relaxed positions (Å), forces (eV/Å, ±0.009) and work on the way back, half of force times distance (eV), a distorted molecule. Atoms in the order of the SMILES, hydrogens last

# O=C(O)[C@H](CC1CC1)[C@H]1CO1

atom x y z x0 y0 z0 Fx Fy Fz work
O1 -1.047 1.473 2.806 -0.989 1.341 2.855 2.602 -3.812 -1.064 0.301
C2 -0.155 0.590 2.384 -0.144 0.640 2.364 -15.849 7.113 -6.314 0.154
O3 0.879 0.492 2.841 1.047 0.411 2.953 14.188 -1.597 8.968 1.759
C4 -0.326 0.066 0.861 -0.241 -0.027 1.014 1.444 -7.976 10.250 1.216
C5 0.385 0.780 -0.004 0.304 0.944 -0.045 0.695 9.912 -4.502 0.877
C6 0.332 0.193 -1.359 0.387 0.323 -1.413 4.874 1.509 -3.427 0.325
C7 1.635 -0.644 -1.840 1.541 -0.590 -1.718 -1.061 6.808 4.657 0.518
C8 1.408 0.912 -2.420 1.464 0.772 -2.357 -6.733 -10.357 -0.784 0.512
C9 -1.709 -0.338 0.737 -1.666 -0.413 0.740 3.115 -8.154 -1.600 0.370
C10 -1.947 -1.706 0.031 -1.980 -1.618 -0.021 -0.461 2.874 0.346 0.125
O11 -2.112 -1.621 1.430 -2.127 -1.591 1.401 0.512 1.846 -0.455 0.030
H12 1.031 0.915 3.817 1.039 0.907 3.781 -1.036 -1.022 -3.287 0.059
H13 0.314 -0.952 1.001 0.377 -0.927 1.026 -1.448 1.325 -0.359 -0.034
H14 1.329 1.452 0.279 1.303 1.266 0.258 -1.432 -2.551 -0.330 0.259
H15 -0.355 1.858 0.031 -0.326 1.837 -0.067 1.597 -2.112 -0.912 0.090
H16 -0.574 0.101 -1.910 -0.559 0.062 -1.867 -0.699 -0.520 0.239 0.010
H17 2.289 -0.671 -0.928 2.274 -0.733 -0.936 -0.355 -0.285 -1.288 0.017
H18 1.413 -1.498 -2.279 1.368 -1.452 -2.341 -0.524 -3.486 -2.598 0.012
H19 1.198 0.668 -3.443 1.233 0.822 -3.409 -0.139 1.180 -0.388 0.082
H20 2.052 1.476 -2.067 2.150 1.529 -2.005 5.759 5.501 2.755 0.513
H21 -2.279 0.425 0.686 -2.380 0.405 0.747 -4.980 4.492 -0.109 0.203
H22 -1.086 -2.243 -0.350 -1.167 -2.235 -0.384 -0.055 -0.039 0.112 0.000
H23 -2.858 -1.684 -0.559 -2.908 -1.676 -0.575 -0.013 -0.652 0.088 -0.003

Sum of the work: 7.396 eV. Energy above the relaxed shape: 7.236 eV